Acidities (calculated, gas phase, 298.15 K, machine-learned potential, ±2 kJ/mol)

NC(=O)c1ccc(C(F)(F)F)[nH]1

{"ion_formed": "NC(=O)c1ccc(C(F)(F)F)[n-]1", "atom": "N", "deprotonation_enthalpy_kj_per_mol": 1385}
{"ion_formed": "[NH-]C(=O)c1ccc(C(F)(F)F)[nH]1", "atom": "N", "deprotonation_enthalpy_kj_per_mol": 1451}

CN(C)C(=O)CS(C)=O

{"ion_formed": "CN(C)C(=O)[CH-]S(C)=O", "atom": "C", "deprotonation_enthalpy_kj_per_mol": 1487}
{"ion_formed": "[CH2-]S(=O)CC(=O)N(C)C", "atom": "C", "deprotonation_enthalpy_kj_per_mol": 1549}

CCc1cc(S(C)(=O)=O)on1

{"ion_formed": "[CH2-]S(=O)(=O)c1cc(CC)no1", "atom": "C", "deprotonation_enthalpy_kj_per_mol": 1483}

Nc1ccc2ccc(-c3ccccc3)nc2c1

{"ion_formed": "[NH-]c1ccc2ccc(-c3ccccc3)nc2c1", "atom": "N", "deprotonation_enthalpy_kj_per_mol": 1483}